**Reaction energies (calculated, gas phase, 298.15 K, ±3 kJ/mol)**

reaction	type	ΔH (kJ/mol)	Gibbs energy of reaction (kJ/mol)
O=[N+]([O-])c1ccc(CC(Cl)=NCCl)cc1 + Cl (hydrogen chloride) ⇌ CN=C(Cl)Cc1ccc([N+](=O)[O-])cc1 + ClCl (chlorine)	reverse of the chlorination of a saturated carbon	112	106
CN=C(Cl)C(Cl)c1ccc([N+](=O)[O-])cc1 + Cl (hydrogen chloride) ⇌ CN=C(Cl)Cc1ccc([N+](=O)[O-])cc1 + ClCl (chlorine)	reverse of the chlorination of a saturated carbon	105	102
CN=C(Cl)Cc1ccc(N)cc1 + 2 O (water) ⇌ CN=C(Cl)Cc1ccc([N+](=O)[O-])cc1 + 3 [H][H] (hydrogen)	reverse of the reduction of the nitro group with hydrogen	457	445
CN=C(Cl)Cc1ccc([N+](=O)[O-])cc1[N+](=O)[O-] + O (water) ⇌ CN=C(Cl)Cc1ccc([N+](=O)[O-])cc1 + O[N+](=O)[O-] (nitric acid)	reverse of the nitration of the aromatic ring with nitric acid	109	101
ClC12CCC1CCCN2 + Br (hydrogen bromide) ⇌ BrC12CCC1CCCN2 + Cl (hydrogen chloride)	reverse of the exchange of bromine for chlorine	-17	-17
CCC1(Br)CCCCN1 ⇌ BrC12CCC1CCCN2 + [H][H] (hydrogen)	reverse of the opening of the four-membered ring with hydrogen	149	117
C1CNC2=C(C1)CC2 + Br (hydrogen bromide) ⇌ BrC12CCC1CCCN2	reverse of the loss of hydrogen bromide	-102	-54
NC12CCC1CCCN2 + Br (hydrogen bromide) ⇌ BrC12CCC1CCCN2 + N (ammonia)	reverse of the exchange of bromine for amino	-29	-33
COc1nc(CCl)no1 + Cl (hydrogen chloride) ⇌ COc1nc(C)no1 + ClCl (chlorine)	reverse of the chlorination of a saturated carbon	99	97
COCC(Cl)NC(=O)CB(O)O + Cl (hydrogen chloride) ⇌ COCCNC(=O)CB(O)O + ClCl (chlorine)	reverse of the chlorination of a saturated carbon	118	112
CB(O)O + COCCNC(C)=O ⇌ COCCNC(=O)CB(O)O + C (methane)	reverse of the exchange of groups with methane	-33	-15
CCOC + CNC(=O)CB(O)O ⇌ COCCNC(=O)CB(O)O + C (methane)	reverse of the exchange of groups with methane	-23	-10
COCCN + O=C(O)CB(O)O ⇌ COCCNC(=O)CB(O)O + O (water)	reverse of the hydrolysis of the C(=O)-N bond	-35	-28